# Geometry of C1CSCC[C@H]2SCCC[C@H]2C1, C10H18S2, computed (gas phase, Å, at the energy minimum)

Rotational constants (GHz): 1.268, 0.492, 0.422

30
C10H18S2
C 0.2050 -2.5857 -1.4807
H -0.8500 -4.0920 -0.3367
H 1.8946 1.1587 1.5438
H 0.3586 3.5311 0.3783
C -1.7311 1.4873 0.6821
H 1.1732 -3.0306 -1.2409
H 2.5681 2.3709 0.4822
S -0.3528 -2.4154 1.2238
H 2.0402 0.9942 -1.2189
C 0.6529 2.8839 1.2069
C -0.2244 -0.6340 0.8641
H 0.4127 1.5683 -1.0421
C -0.8033 -3.0071 -0.4237
C 0.3576 -1.0709 -1.5740
H -1.3985 1.9329 -0.2526
H -2.0860 -0.4150 -0.2310
C 1.6473 1.8344 0.7222
H 1.1254 3.5189 1.9574
C -1.6220 -0.0388 0.6840
C 0.7980 -0.4201 -0.2624
C 1.2066 1.0358 -0.5146
H 0.1847 -0.2266 1.7910
H -0.5860 -0.6240 -1.9042
H -1.8043 -2.6551 -0.6783
H -2.7801 1.7567 0.8024
H 1.0935 -0.8327 -2.3454
H -0.1062 -2.9828 -2.4500
S -0.8498 2.3122 2.0344
H 1.7023 -0.9400 0.0724
H -2.2262 -0.4143 1.5105